Electron affinities of radicals, calculated (isolated molecules, 298.15 K, ±0.02 eV):

radical	anion	electron affinity (eV)
O=C(O)[CH]C=CC1CO1	O=C(O)[CH-]C=CC1CO1	1.991
NC(=O)[CH]CCc1ccc([N+](=O)[O-])cc1	NC(=O)[CH-]CCc1ccc([N+](=O)[O-])cc1	2.009
[NH]C(=O)CCCc1ccc([N+](=O)[O-])cc1	[NH-]C(=O)CCCc1ccc([N+](=O)[O-])cc1	3.349
[O]C(=O)CC=CC1CO1	O=C([O-])CC=CC1CO1	3.544